Computed electron affinities of radicals (gas phase, 298.15 K, from a machine-learned potential, ±0.018 eV)

{"radical": "CC(Br)CC[O]", "anion": "CC(Br)CC[O-]", "electron_affinity_ev": 2.217}